**Computed vibrations of CC[C@H]1CCCCC1=O, C8H14O (gas phase, harmonic)**

Harmonic vibrations (cm^-1): 86, 104, 146, 194, 232, 296, 307, 362, 424, 437, 495, 577, 680, 725, 792, 845, 871, 879, 913, 956, 992, 1035, 1044, 1075, 1091, 1118, 1144, 1166, 1168, 1235, 1261, 1284, 1297, 1307, 1349, 1360, 1375, 1381, 1388, 1411, 1416, 1479, 1485, 1495, 1496, 1506, 1510, 1519, 1768, 2996, 3021, 3026, 3032, 3035, 3036, 3038, 3077, 3082, 3084, 3091, 3109, 3121, 3131
Zero-point energy: 130.6 kcal/mol
Entropy at 298.15 K (vibrations below 60 cm^-1 counted as 60): 387.6 J/(mol K)
Rotational constants (GHz): 2.714, 1.248, 0.958